## Proton affinities, computed (gas phase, 298.15 K, from a machine-learned potential, ±0.02 eV)

### COC(N)C(=O)NCC(F)(F)F

ion formed: atom | proton affinity (eV)
- COC([NH3+])C(=O)NCC(F)(F)F: N | 9.332
- COC(N)C(=[OH+])NCC(F)(F)F: O | 9.278
- C[OH+]C(N)C(=O)NCC(F)(F)F: O | 8.860

### CC(=O)NCC(=O)OCc1ccccc1

- CC(=[OH+])NCC(=O)OCc1ccccc1: O | 9.494

### C#CC1CCC1c1ccncc1

- C#CC1CCC1c1cc[nH+]cc1: N | 9.902

### C#CC12CCOCC(NC(C)=O)CC1CCSCC2

- C#CC12CCOCC(NC(C)=[OH+])CC1CCSCC2: O | 9.754
- C#CC12CCOCC(NC(C)=O)CC1CC[SH+]CC2: S | 9.164

### C#CN(C(=O)c1c[nH]c(O)c1)c1n[nH]nc1Br

- C#CN(C(=[OH+])c1c[nH]c(O)c1)c1n[nH]nc1Br: O | 9.500
- C#CN(C(=O)c1c[nH]c(O)c1)c1[nH+][nH]nc1Br: N | 9.173
- C#CN(C(=O)c1c[nH]c(O)c1)c1n[nH][nH+]c1Br: N | 8.789
- C#CN(C(=O)c1c[nH]c([OH2+])c1)c1n[nH]nc1Br: O | 7.293

### CC(C)(C)c1cc(N)n[nH]1

- CC(C)(C)c1cc(N)[nH+][nH]1: N | 9.874
- CC(C)(C)c1cc([NH3+])n[nH]1: N | 9.339

### CC(=O)OCS(=O)(=O)NCN

- CC(=O)OCS(=O)(=O)NC[NH3+]: N | 9.577

### FC(F)(F)OC1CO1

- FC(F)(F)[OH+]C1CO1: O | 6.869

### c1ccc(-c2ccn[nH]2)cc1

- c1ccc(-c2cc[nH+][nH]2)cc1: N | 9.540